Reaction thermochemistry (calculated, isolated molecules, 298.15 K, machine-learned potential, ±3 kJ/mol):

reaction: type, reaction enthalpy (kJ/mol), Gibbs energy of reaction (kJ/mol), log10 K
CC(C)C=Cc1cccs1 + Br = CC(C)CC(Br)c1cccs1: addition of hydrogen bromide to the C=C bond, -55, -8, 1.4
CC(C)C=Cc1cccs1 + BrBr = CC(C)C(Br)C(Br)c1cccs1: addition of bromine to the C=C bond, -104, -52, 9.2
CC(C)C=Cc1cccs1 + ClCl = CC(C)C=Cc1ccc(Cl)s1 + Cl: chlorination of the aromatic ring, -107, -106, 18.5
CC(C)C=Cc1cccs1 + O[N+](=O)[O-] = CC(C)C=Cc1ccc([N+](=O)[O-])s1 + O: nitration of the aromatic ring with nitric acid, -114, -108, 18.9
CC(C)C=Cc1cccs1 + Cl = CC(C)C(Cl)Cc1cccs1: addition of hydrogen chloride to the C=C bond, -53, -6, 1.0
CC(C)C=Cc1cccs1 + C=CC=C = CC(C)C1CC=CCC1c1cccs1: Diels-Alder reaction with 1,3-butadiene, -148, -83, 14.5
CC(C)C=Cc1cccs1 + ClCl = CC(C)C=Cc1sccc1Cl + Cl: chlorination of the aromatic ring, -119, -117, 20.5
CC(C)C=Cc1cccs1 + O = CC(C)CC(O)c1cccs1: addition of water to the C=C bond, -24, 25, -4.3
c1cc(C2CC2)cs1 + ClCl = ClC1CC1c1ccsc1 + Cl: chlorination of a saturated carbon, -119, -117, 20.5
c1cc(C2CC2)cs1 + ClCl = Clc1cscc1C1CC1 + Cl: chlorination of the aromatic ring, -120, -118, 20.6
c1cc(C2CC2)cs1 + ClCl = Clc1sccc1C1CC1 + Cl: chlorination of the aromatic ring, -108, -106, 18.5
c1cc(C2CC2)cs1 + [H][H] = CC(C)c1ccsc1: opening of the three-membered ring with hydrogen, -157, -123, 21.6
c1cc(C2CC2)cs1 + ClCl = ClC1(c2ccsc2)CC1 + Cl: chlorination of a saturated carbon, -121, -118, 20.7
c1cc(C2CC2)cs1 + O[N+](=O)[O-] = O=[N+]([O-])c1cc(C2CC2)cs1 + O: nitration of the aromatic ring with nitric acid, -115, -109, 19.1
c1cc(C2CC2)cs1 + [H][H] = CCCc1ccsc1: opening of the three-membered ring with hydrogen, -152, -120, 21.0
c1cc(C2CC2)cs1 + O[N+](=O)[O-] = O=[N+]([O-])c1sccc1C1CC1 + O: nitration of the aromatic ring with nitric acid, -113, -107, 18.7